**Bond strengths, computed (gas phase, 298.15 K, ±0.03 eV)**

CC(=O)Oc1ccc2ccc([N+](=O)[O-])nc2c1:

bond  radicals formed                                                bond dissociation enthalpy (eV)
C-H   CC(=O)Oc1[c]c2nc([N+](=O)[O-])ccc2cc1 + hydrogen atom ([H])    5.056
C-H   CC(=O)Oc1ccc2c[c]c([N+](=O)[O-])nc2c1 + hydrogen atom ([H])    5.010
C-H   CC(=O)Oc1[c]cc2ccc([N+](=O)[O-])nc2c1 + hydrogen atom ([H])    4.951
C-H   CC(=O)Oc1c[c]c2ccc([N+](=O)[O-])nc2c1 + hydrogen atom ([H])    4.929
C-H   CC(=O)Oc1ccc2[c]cc([N+](=O)[O-])nc2c1 + hydrogen atom ([H])    4.921
C-O   CC([O])=O + O=[N+]([O-])c1ccc2cc[c]cc2n1                       4.352
C-H   [CH2]C(=O)Oc1ccc2ccc([N+](=O)[O-])nc2c1 + hydrogen atom ([H])  4.272
C-C   methyl radical ([CH3]) + O=[C]Oc1ccc2ccc([N+](=O)[O-])nc2c1    4.082
C-O   acetyl radical (C[C]=O) + [O]c1ccc2ccc([N+](=O)[O-])nc2c1      3.345
C-N   CC(=O)Oc1ccc2cc[c]nc2c1 + O=[N+][O-]                           2.840

CC(=O)Oc1ccc2cccnc2c1:

bond  radicals formed                                  bond dissociation enthalpy (eV)
C-H   CC(=O)Oc1[c]c2ncccc2cc1 + hydrogen atom ([H])    5.079
C-H   CC(=O)Oc1[c]cc2cccnc2c1 + hydrogen atom ([H])    4.952
C-H   CC(=O)Oc1ccc2c[c]cnc2c1 + hydrogen atom ([H])    4.923
C-H   CC(=O)Oc1c[c]c2cccnc2c1 + hydrogen atom ([H])    4.908
C-H   CC(=O)Oc1ccc2[c]ccnc2c1 + hydrogen atom ([H])    4.878
C-H   CC(=O)Oc1ccc2cc[c]nc2c1 + hydrogen atom ([H])    4.608
C-O   CC([O])=O + [c]1ccc2cccnc2c1                     4.342
C-H   [CH2]C(=O)Oc1ccc2cccnc2c1 + hydrogen atom ([H])  4.272
C-C   methyl radical ([CH3]) + O=[C]Oc1ccc2cccnc2c1    4.047
C-O   acetyl radical (C[C]=O) + [O]c1ccc2cccnc2c1      3.281

CC(=O)c1ccc2ccc(Br)nc2c1:

bond  radicals formed                                     bond dissociation enthalpy (eV)
C-H   CC(=O)c1ccc2c[c]c(Br)nc2c1 + hydrogen atom ([H])    4.967
C-H   CC(=O)c1[c]c2nc(Br)ccc2cc1 + hydrogen atom ([H])    4.960
C-H   CC(=O)c1[c]cc2ccc(Br)nc2c1 + hydrogen atom ([H])    4.932
C-H   CC(=O)c1c[c]c2ccc(Br)nc2c1 + hydrogen atom ([H])    4.902
C-H   CC(=O)c1ccc2[c]cc(Br)nc2c1 + hydrogen atom ([H])    4.900
C-C   acetyl radical (C[C]=O) + Brc1ccc2cc[c]cc2n1        4.255
C-H   [CH2]C(=O)c1ccc2ccc(Br)nc2c1 + hydrogen atom ([H])  4.190
C-C   methyl radical ([CH3]) + O=[C]c1ccc2ccc(Br)nc2c1    3.723
C-Br  CC(=O)c1ccc2cc[c]nc2c1 + bromine atom ([Br])        3.346